Reaction thermochemistry, calculated (gas phase, 298.15 K, from a machine-learned potential, ±3 kJ/mol)

| reaction | type | ΔH (kJ/mol) |
| --- | --- | --- |
| O=[N+]([O-])c1ccccc1-c1cccnc1CO + O -> OCc1ncccc1-c1ccccc1 + O[N+](=O)[O-] | reverse of the nitration of the aromatic ring with nitric acid | 112.0 |
| CO + Cc1ncccc1-c1ccccc1 -> OCc1ncccc1-c1ccccc1 + C | reverse of the exchange of groups with methane | -31.5 |
| OCc1ncc(Cl)cc1C(F)(F)F + Cl -> OCc1ncccc1C(F)(F)F + ClCl | reverse of the chlorination of the aromatic ring | 113.5 |
| O=[N+]([O-])c1ccnc(CO)c1C(F)(F)F + O -> OCc1ncccc1C(F)(F)F + O[N+](=O)[O-] | reverse of the nitration of the aromatic ring with nitric acid | 76.5 |
| Cc1ccccc1 + Cc1cccnc1CO -> OCc1ncccc1Cc1ccccc1 + C | reverse of the exchange of groups with methane | -10.1 |
| OCc1ncccc1C(Cl)c1ccccc1 + Cl -> OCc1ncccc1Cc1ccccc1 + ClCl | reverse of the chlorination of a saturated carbon | 114.8 |
| OCc1ncc(Cl)cc1S + Cl -> OCc1ncccc1S + ClCl | reverse of the chlorination of the aromatic ring | 116.4 |
| O=[N+]([O-])c1ccc(S)c(CO)n1 + O -> OCc1ncccc1S + O[N+](=O)[O-] | reverse of the nitration of the aromatic ring with nitric acid | 115.0 |
| O=[N+]([O-])c1cnc(C(F)(F)F)c(O)c1 + O -> Oc1cccnc1C(F)(F)F + O[N+](=O)[O-] | reverse of the nitration of the aromatic ring with nitric acid | 108.8 |
| Cc1ncccc1O + FC(F)F -> Oc1cccnc1C(F)(F)F + C | reverse of the exchange of groups with methane | -5.7 |
| Oc1nccc(Cl)c1O + Cl -> Oc1cccnc1O + ClCl | reverse of the chlorination of the aromatic ring | 114.6 |
| O=[N+]([O-])c1ccc(O)c(O)n1 + O -> Oc1cccnc1O + O[N+](=O)[O-] | reverse of the nitration of the aromatic ring with nitric acid | 121.3 |
| Oc1cc(Cl)cnc1S + Cl -> Oc1cccnc1S + ClCl | reverse of the chlorination of the aromatic ring | 117.3 |
| O=[N+]([O-])c1ccnc(O)c1-c1ccccc1 + O -> Oc1ncccc1-c1ccccc1 + O[N+](=O)[O-] | reverse of the nitration of the aromatic ring with nitric acid | 100.6 |
| Oc1nccc(Cl)c1-c1ccccc1 + Cl -> Oc1ncccc1-c1ccccc1 + ClCl | reverse of the chlorination of the aromatic ring | 115.7 |
| O=[N+]([O-])c1cnc(O)c(Br)c1 + O -> Oc1ncccc1Br + O[N+](=O)[O-] | reverse of the nitration of the aromatic ring with nitric acid | 115.9 |
| Oc1ncccc1Cl + Br -> Oc1ncccc1Br + Cl | reverse of the exchange of bromine for chlorine | -5.6 |
| O=[N+]([O-])c1ccnc(O)c1C(F)(F)F + O -> Oc1ncccc1C(F)(F)F + O[N+](=O)[O-] | reverse of the nitration of the aromatic ring with nitric acid | 76.6 |
| Oc1nccc(Cl)c1C(F)(F)F + Cl -> Oc1ncccc1C(F)(F)F + ClCl | reverse of the chlorination of the aromatic ring | 96.0 |
| O=[N+]([O-])c1ccc(S)c(S)n1 + O -> Sc1cccnc1S + O[N+](=O)[O-] | reverse of the nitration of the aromatic ring with nitric acid | 117.5 |
| Sc1ccc(Cl)nc1S + Cl -> Sc1cccnc1S + ClCl | reverse of the chlorination of the aromatic ring | 126.0 |
| O=[N+]([O-])c1cnc(S)c(-c2ccccc2)c1 + O -> Sc1ncccc1-c1ccccc1 + O[N+](=O)[O-] | reverse of the nitration of the aromatic ring with nitric acid | 120.3 |
| Sc1ncccc1-c1cccc(Cl)c1 + Cl -> Sc1ncccc1-c1ccccc1 + ClCl | reverse of the chlorination of the aromatic ring | 122.5 |